Electron affinities of radicals (computed, gas phase, 298.15 K, ±0.5 kcal/mol)

| radical | anion | electron affinity (kcal/mol) |
| --- | --- | --- |
| O=C1C[C](C(=O)O)N1 | O=C1C[C-](C(=O)O)N1 | 38.3 |
| O=C1[CH]C(C2CC2)N1 | O=C1[CH-]C(C2CC2)N1 | 41.2 |
| O=C1[CH]C(C2CCC2)N1 | O=C1[CH-]C(C2CCC2)N1 | 41.7 |
| O=C(O)CC1[CH]C(=O)N1 | O=C(O)CC1[CH-]C(=O)N1 | 44.7 |
| O=C1[CH]C(B(O)O)N1 | O=C1[CH-]C(B(O)O)N1 | 45.1 |
| O=C1[CH]C(C2CO2)N1 | O=C1[CH-]C(C2CO2)N1 | 46.1 |
| O=C(O)[CH]C1CNC1=O | O=C(O)[CH-]C1CNC1=O | 48.8 |
| O=C1[CH]C(C(F)(F)F)N1 | O=C1[CH-]C(C(F)(F)F)N1 | 53.6 |
| O=C(O)[CH]C1CC(=O)N1 | O=C(O)[CH-]C1CC(=O)N1 | 54.7 |
| O=C(O)C[C]1CNC1=O | O=C(O)C[C-]1CNC1=O | 56.2 |
| O=C1[CH]C(C(=O)O)N1 | O=C1[CH-]C(C(=O)O)N1 | 58.1 |
| O=C1CC(C2CCC2)[N]1 | O=C1CC(C2CCC2)[N-]1 | 65.2 |
| O=C1CC(C2CC2)[N]1 | O=C1CC(C2CC2)[N-]1 | 65.8 |
| O=C1CC(B(O)O)[N]1 | O=C1CC(B(O)O)[N-]1 | 68.7 |
| O=C1CC(C2CO2)[N]1 | O=C1CC(C2CO2)[N-]1 | 69.6 |
| [O]B(O)C1CC(=O)N1 | O=C1CC(B([O-])O)N1 | 77.4 |
| O=C(O)CC1C[N]C1=O | O=C(O)CC1C[N-]C1=O | 77.5 |
| O=C1CC(C(F)(F)F)[N]1 | O=C1CC(C(F)(F)F)[N-]1 | 78.3 |
| O=C1CC(C(=O)O)[N]1 | O=C1CC(C(=O)O)[N-]1 | 85.3 |
| O=C(O)CC1CC(=O)[N]1 | O=C(O)CC1CC(=O)[N-]1 | 85.5 |
| [O]C(=O)CC1CNC1=O | O=C([O-])CC1CNC1=O | 86.0 |
| [O]C(=O)CC1CC(=O)N1 | O=C([O-])CC1CC(=O)N1 | 91.3 |
| [O]C(=O)C1CC(=O)N1 | O=C1CC(C(=O)[O-])N1 | 93.3 |